# Computed isomers (gas phase, 298.15 K)

## C9H13BrFN5OS (±0.012 eV)

| isomer | enthalpy above the lowest of these (eV) |
| --- | --- |
| C=C[C@H]1C[C@](F)(Oc2nn[nH]n2)S[C@](C)(Br)CN1 | 0.000 |
| C=C[C@H]1C[C@](F)(Oc2nn[nH]n2)S[C@@](C)(Br)CN1 | 0.005 |
| C=C[C@H]1C[C@@](F)(Oc2nn[nH]n2)S[C@@](C)(Br)CN1 | 0.034 |
| C=C[C@H]1C[C@@](F)(Oc2nn[nH]n2)S[C@](C)(Br)CN1 | 0.035 |

## C8H10N2O2 (±0.02 eV)

| isomer | enthalpy above the lowest of these (eV) |
| --- | --- |
| CN(C)c1ccc(C(=O)O)cn1 | 0.000 |
| CC(=O)Nc1ccc(CO)cn1 | 0.015 |
| CC(=O)Nc1ccc(CO)nc1 | 0.133 |
| CN(C)c1ccc(C(=O)O)nc1 | 0.245 |
| COc1ccc(NC(C)=O)cn1 | 0.263 |
| CC(=O)Oc1ccc(CN)cn1 | 0.290 |
| COc1ccc(NC(C)=O)nc1 | 0.339 |
| COC(=O)c1ccc(CN)nc1 | 0.354 |
| CC(=O)Oc1ccc(CN)nc1 | 0.406 |
| COC(=O)c1ccc(CN)cn1 | 0.519 |
| CC(C)c1ccc([N+](=O)[O-])cn1 | 3.023 |
| CC(C)c1ccc([N+](=O)[O-])nc1 | 3.107 |

## C8H9NO4S (±0.03 eV)

| isomer | enthalpy above the lowest of these (eV) |
| --- | --- |
| CNS(=O)(=O)c1cccc(C(=O)O)c1 | 0.000 |
| O=C(O)CNS(=O)(=O)c1ccccc1 | 0.064 |
| C[S@](=O)N(Oc1ccccc1)C(=O)O | 2.267 |
| CS(=O)(=O)c1cccc(C[N+](=O)[O-])c1 | 3.232 |
| CS(=O)(=O)[C@H](c1ccccc1)[N+](=O)[O-] | 3.434 |

## C14H22F2O (±0.012 eV)

| isomer | enthalpy above the lowest of these (eV) |
| --- | --- |
| O=C[C@H]1CCC[C@H](CC(F)(F)C2CCCC2)C1 | 0.000 |
| O=C[C@H]1CCC[C@@H](CC(F)(F)C2CCCC2)C1 | 0.021 |